Isomers (computed, gas phase, 298.15 K)

C8H9ClN3PS (±0.01 eV)

isomer: ΔH relative to the lowest isomer listed (eV)
- C[P@@](c1cncc(C#N)c1Cl)[C@H](N)S: 0.000
- C[P@@](c1cncc(C#N)c1Cl)[C@@H](N)S: 0.012

C6H12O2Si (±0.018 eV)

- CC(C)C(=O)CC(=O)[SiH3]: 0.123
- CC#CCO[SiH2]CCO: 0.445
- CC#C[SiH2]OCCOC: 0.471
- CC(C)(C)C(=O)C(=O)[SiH3]: 0.226
- CC#C[SiH2]OCCCO: 0.000

C9H13N7 (±0.03 eV)

- CNc1ccc(NN)cc1Cn1ncnn1: 1.067
- CNc1nnn([C@@H](N)Cc2ccncc2)n1: 0.000
- CC[C@@H](C)n1nnc(/N=N/c2ccc[nH]2)n1: 1.191
- CC[C@@H](Cc1cncnn1)Cc1nnn[nH]1: 0.864

C5H10O2S (±0.008 eV)

- OC[C@@H]1CO[C@H](S)C1: 0.015
- OC[C@@H]1CO[C@@H](S)C1: 0.000

C7H9FOS2 (±0.009 eV)

- C[S@@](=O)C[C@H](F)c1cccs1: 0.006
- C[S@@](=O)C[C@@H](F)c1cccs1: 0.000

C10H8 (±0.009 eV)

- C#C[C@H]1C=C[C@@H](C#C)C=C1: 0.006
- C#C[C@H]1C=C[C@H](C#C)C=C1: 0.000

C9H7N3OS (±0.03 eV)

- O=C(Nc1cnsn1)c1ccccc1: 0.169
- O=C(Nc1ccnnc1)c1ccsc1: 1.428
- O=C(Nc1cnccn1)c1cccs1: 0.499
- O=C(Cc1nccnn1)c1cccs1: 1.983
- O=C(Nc1ccns1)c1ccccn1: 0.256
- O=C(Nc1ccccc1)c1ncsn1: 0.209
- O=C(Cc1cnsn1)c1cccnc1: 0.925
- O=C(Nc1ccccn1)c1nccs1: 0.000

C8H13NO4 (±0.01 eV)

- COC(=O)[C@@H]1CCC[C@H](C(=O)O)N1: 0.015
- COC(=O)[C@@H]1CCC[C@@H](C(=O)O)N1: 0.000